**Conformers (computed, isolated molecules, atoms numbered as in the SMILES, hydrogens last, machine-learned potential, ±0.4 kJ/mol)**

C=CCC[C@H](CO)C(N)=O

conformer: shape | ΔE (kJ/mol)
1: C1-C2-C3-C4 -132°; C2-C3-C4-C5 57°; C3-C4-C5-C6 -174°; C4-C5-C6-O7 -175°; C5-C6-O7-H21 71°; hydrogen bond O7-H···O10 2.26 Å | 0.00
2: C1-C2-C3-C4 -117°; C2-C3-C4-C5 -179°; C3-C4-C5-C6 -177°; C4-C5-C6-O7 -56°; C5-C6-O7-H21 -47°; hydrogen bond O7-H···O10 1.99 Å | 3.20
3: C1-C2-C3-C4 125°; C2-C3-C4-C5 -61°; C3-C4-C5-C6 -157°; C4-C5-C6-O7 -54°; C5-C6-O7-H21 -46°; hydrogen bond O7-H···O10 2.03 Å | 5.12
4: C1-C2-C3-C4 -116°; C2-C3-C4-C5 64°; C3-C4-C5-C6 -172°; C4-C5-C6-O7 170°; C5-C6-O7-H21 174° | 6.31
5: C1-C2-C3-C4 -116°; C2-C3-C4-C5 64°; C3-C4-C5-C6 -165°; C4-C5-C6-O7 166°; C5-C6-O7-H21 -77°; hydrogen bond N9-H···O7 2.07 Å | 7.86

C=CCC[C@H](CO)C1CC1

1: C1-C2-C3-C4 -117°; C2-C3-C4-C5 177°; C3-C4-C5-C6 -174°; C4-C5-C6-O7 175°; C5-C6-O7-H21 54° | 0.00
2: C1-C2-C3-C4 -110°; C2-C3-C4-C5 -56°; C3-C4-C5-C6 -61°; C4-C5-C6-O7 177°; C5-C6-O7-H21 50° | 1.33
3: C1-C2-C3-C4 -130°; C2-C3-C4-C5 65°; C3-C4-C5-C6 -172°; C4-C5-C6-O7 64°; C5-C6-O7-H21 -72° | 1.39
4: C1-C2-C3-C4 -2°; C2-C3-C4-C5 -177°; C3-C4-C5-C6 -59°; C4-C5-C6-O7 -58°; C5-C6-O7-H21 71° | 4.38
5: C1-C2-C3-C4 1°; C2-C3-C4-C5 176°; C3-C4-C5-C6 58°; C4-C5-C6-O7 52°; C5-C6-O7-H21 63° | 5.85

C=CCC[C@H](CO)CC(=O)O

1: C1-C2-C3-C4 122°; C2-C3-C4-C5 -57°; C3-C4-C5-C6 -63°; C4-C5-C6-O7 -69°; C5-C6-O7-H22 -82°; hydrogen bond O7-H···O10 2.17 Å | 0.00
2: C1-C2-C3-C4 0°; C2-C3-C4-C5 -179°; C3-C4-C5-C6 -163°; C4-C5-C6-O7 -170°; C5-C6-O7-H22 -48°; hydrogen bond O7-H···O10 2.23 Å | 3.09
3: C1-C2-C3-C4 -124°; C2-C3-C4-C5 56°; C3-C4-C5-C6 -175°; C4-C5-C6-O7 -57°; C5-C6-O7-H22 -72° | 6.15
4: C1-C2-C3-C4 -118°; C2-C3-C4-C5 -176°; C3-C4-C5-C6 -62°; C4-C5-C6-O7 -62°; C5-C6-O7-H22 70° | 6.96
5: C1-C2-C3-C4 -119°; C2-C3-C4-C5 -173°; C3-C4-C5-C6 -62°; C4-C5-C6-O7 -176°; C5-C6-O7-H22 80° | 7.38

C=CCC[C@H](CO)OC(F)(F)F

1: C1-C2-C3-C4 -119°; C2-C3-C4-C5 70°; C3-C4-C5-C6 -169°; C4-C5-C6-O7 65°; C5-C6-O7-H23 78° | 0.00
2: C1-C2-C3-C4 -121°; C2-C3-C4-C5 70°; C3-C4-C5-C6 -170°; C4-C5-C6-O7 64°; C5-C6-O7-H23 171° | 0.50
3: C1-C2-C3-C4 116°; C2-C3-C4-C5 -174°; C3-C4-C5-C6 -59°; C4-C5-C6-O7 -53°; C5-C6-O7-H23 -63° | 3.85
4: C1-C2-C3-C4 118°; C2-C3-C4-C5 -175°; C3-C4-C5-C6 -64°; C4-C5-C6-O7 -56°; C5-C6-O7-H23 -69° | 3.85
5: C1-C2-C3-C4 118°; C2-C3-C4-C5 173°; C3-C4-C5-C6 62°; C4-C5-C6-O7 -68°; C5-C6-O7-H23 -71° | 8.28